## Bond lengths and angles (calculated, isolated molecules, atoms numbered as in the SMILES, hydrogens last)

### FC[C@H]1C=C1c1ccc(Cl)cc1

bond	length (Å)
F1-C2	1.398
C2-C3	1.497
C3-C4	1.508
C4=C5	1.300
C5-C6	1.442
C6:C7	1.399
C7:C8	1.385
C8:C9	1.392
C9-Cl10	1.730
C9:C11	1.388
C11:C12	1.389
C5-C3	1.501
C12:C6	1.396
C2-H13	1.090
C2-H14	1.090
C3-H15	1.088
C4-H16	1.073
C7-H17	1.081
C8-H18	1.080
C11-H19	1.080
C12-H20	1.081

angle	value (degrees)
F1-C2-C3	109.7
C2-C3-C4	120.6
C2-C3-C5	119.8
C4-C3-C5	51.2
C3-C4-C5	64.1
C4-C5-C6	153.0
C4-C5-C3	64.7
C6-C5-C3	142.3
C5-C6-C7	121.1
C5-C6-C12	119.5
C7-C6-C12	119.4
C6-C7-C8	120.5
C7-C8-C9	119.1
C8-C9-Cl10	119.2

### Fc1ccc(C2=C[C@H]2OC(F)(F)F)cc1

bond	length (Å)
F1-C2	1.340
C2:C3	1.386
C3:C4	1.386
C4:C5	1.398
C5-C6	1.443
C6=C7	1.307
C7-C8	1.472
C8-O9	1.446
O9-C10	1.334
C10-F11	1.322
C10-F12	1.340
C10-F13	1.341
C5:C14	1.396
C14:C15	1.388
C15:C2	1.383
C8-C6	1.466
C3-H16	1.079
C4-H17	1.081
C7-H18	1.073
C8-H19	1.083
C14-H20	1.081
C15-H21	1.079

angle	value (degrees)
F1-C2-C3	118.6
F1-C2-C15	118.8
C3-C2-C15	122.6
C2-C3-C4	118.4
C3-C4-C5	120.5
C4-C5-C6	120.6
C4-C5-C14	119.6
C6-C5-C14	119.8
C5-C6-C7	152.4
C5-C6-C8	143.8
C7-C6-C8	63.8
C6-C7-C8	63.3
C7-C8-O9	119.4
C7-C8-C6	52.8

### Fc1ccc(C2=C[C@H]2c2ccncc2)cc1

bond	length (Å)
F1-C2	1.341
C2:C3	1.383
C3:C4	1.389
C4:C5	1.397
C5-C6	1.442
C6=C7	1.298
C7-C8	1.509
C8-C9	1.487
C9:C10	1.392
C10:C11	1.389
C11:N12	1.335
N12:C13	1.337
C13:C14	1.388
C5:C15	1.399
C15:C16	1.386
C16:C2	1.386
C8-C6	1.505
C14:C9	1.394
C3-H17	1.079
C4-H18	1.081
C7-H19	1.074
C8-H20	1.088
C10-H21	1.082
C11-H22	1.083
C13-H23	1.083
C14-H24	1.082
C15-H25	1.081
C16-H26	1.080

angle	value (degrees)
F1-C2-C3	118.8
F1-C2-C16	118.6
C3-C2-C16	122.6
C2-C3-C4	118.3
C3-C4-C5	120.6
C4-C5-C6	119.4
C4-C5-C15	119.5
C6-C5-C15	121.1
C5-C6-C7	153.4
C5-C6-C8	141.8
C7-C6-C8	64.6
C6-C7-C8	64.4
C7-C8-C9	121.2
C7-C8-C6	51.0

### N#CC1=C[C@H]1Br

bond	length (Å)
N1#C2	1.159
C2-C3	1.402
C3=C4	1.304
C4-C5	1.473
C5-Br6	1.939
C5-C3	1.478
C4-H7	1.074
C5-H8	1.080

angle	value (degrees)
N1-C2-C3	178.6
C2-C3-C4	150.6
C2-C3-C5	145.8
C4-C3-C5	63.6
C3-C4-C5	64.0
C4-C5-Br6	119.6
C4-C5-C3	52.5
Br6-C5-C3	119.6

### N#CC1=C[C@H]1S

bond	length (Å)
N1#C2	1.159
C2-C3	1.400
C3=C4	1.298
C4-C5	1.493
C5-S6	1.797
C5-C3	1.502
C4-H7	1.073
C5-H8	1.084
S6-H9	1.338

angle	value (degrees)
N1-C2-C3	178.1
C2-C3-C4	151.1
C2-C3-C5	144.9
C4-C3-C5	63.9
C3-C4-C5	64.7
C4-C5-S6	118.7
C4-C5-C3	51.4
S6-C5-C3	121.1